Heats of reaction, calculated (gas phase, 298.15 K, ±0.6 kcal/mol)

reaction	reaction enthalpy (kcal/mol)
C=CC=CC(=O)CC(=O)O + methanol, CO → C=CC=CC(=O)CC(=O)OC + water, O	-4.8
C=CC=CC(=O)COC + hydrogen bromide, Br → COCC(=O)C=CCCBr	-12.5